Calculated bonds broken and formed (isolated molecules, 298.15 K, bond dissociation enthalpies in kJ/mol, ±2 kJ/mol)

C#CCN(C(=O)O)C(C)(C)C + hydrogen fluoride (F) -> fluoromethylacetylene (C#CCF) + CC(C)(C)NC(=O)O: ΔH 17 kJ/mol
  broken: C-N in C#CCN(C(=O)O)C(C)(C)C 309, F-H in hydrogen fluoride (F) 570
  formed: C-F in fluoromethylacetylene (C#CCF) 408, N-H in CC(C)(C)NC(=O)O 454

ClCc1ccno1 + bromine (BrBr) -> ClCc1cc(Br)no1 + hydrogen bromide (Br): ΔH -28 kJ/mol
  broken: C-H in ClCc1ccno1 489, Br-Br in bromine (BrBr) 192
  formed: C-Br in ClCc1cc(Br)no1 344, H-Br in hydrogen bromide (Br) 365

CC(=O)Oc1c[nH]c(Cl)n1 + chloromethane (CCl) -> CC(=O)Oc1c[nH]c(C)n1 + chlorine (ClCl): ΔH 60 kJ/mol
  broken: C-Cl in CC(=O)Oc1c[nH]c(Cl)n1 415, C-Cl in chloromethane (CCl) 350
  formed: C-C in CC(=O)Oc1c[nH]c(C)n1 463, Cl-Cl in chlorine (ClCl) 242

COC(C)CCc1ccccc1 + hydrogen bromide (Br) -> COC(C)CCBr + benzene (c1ccccc1): ΔH 25 kJ/mol
  broken: C-C in COC(C)CCc1ccccc1 434, Br-H in hydrogen bromide (Br) 365
  formed: C-Br in COC(C)CCBr 303, C-H in benzene (c1ccccc1) 471

C=CCC(N)C[SiH3] + chloromethane (CCl) -> methane (C) + C=CC(Cl)C(N)C[SiH3]: ΔH -30 kJ/mol
  broken: H-C in C=CCC(N)C[SiH3] 363, C-Cl in chloromethane (CCl) 350
  formed: H-C in methane (C) 438, C-Cl in C=CC(Cl)C(N)C[SiH3] 305

C=C(C=Cc1ccccc1)c1ccncc1 + bromine (BrBr) -> C=C(Br)c1ccncc1 + BrC=Cc1ccccc1: ΔH 9 kJ/mol
  broken: C-C in C=C(C=Cc1ccccc1)c1ccncc1 454, Br-Br in bromine (BrBr) 192
  formed: C-Br in C=C(Br)c1ccncc1 303, C-Br in BrC=Cc1ccccc1 334